# Calculated bond lengths and angles (gas phase, atoms numbered as in the SMILES, hydrogens last)

## C#C[C@@H]1N[C@@]2(NO)SCN[C@@H]2[C@@H](S)C[C@]1(CCO)CNC(C)=O

bond: length (Å)
C1#C2: 1.205
C2-C3: 1.468
C3-N4: 1.450
N4-C5: 1.426
C5-N6: 1.468
N6-O7: 1.432
C5-S8: 1.849
S8-C9: 1.854
C9-N10: 1.446
N10-C11: 1.457
C11-C12: 1.526
C12-S13: 1.833
C12-C14: 1.534
C14-C15: 1.535
C15-C16: 1.545
C16-C17: 1.515
C17-O18: 1.431
C15-C19: 1.547
C19-N20: 1.443
N20-C21: 1.350
C21-C22: 1.507
C21=O23: 1.228
C15-C3: 1.569
C11-C5: 1.555

angle: value (degrees)
C1-C2-C3: 177.5
C2-C3-N4: 106.7
C2-C3-C15: 111.3
N4-C3-C15: 112.3
C3-N4-C5: 124.1
N4-C5-N6: 101.1
N4-C5-S8: 115.5
N4-C5-C11: 113.3
N6-C5-S8: 108.2
N6-C5-C11: 117.7
S8-C5-C11: 101.6
C5-N6-O7: 112.8
C5-S8-C9: 91.7
S8-C9-N10: 108.0

## C#C[C@@H]1N[C@@]2(NO)SCN[C@H]2[C@H](S)C[C@@]1(CCO)CNC(C)=O

bond: length (Å)
C1#C2: 1.206
C2-C3: 1.464
C3-N4: 1.461
N4-C5: 1.432
C5-N6: 1.466
N6-O7: 1.427
C5-S8: 1.863
S8-C9: 1.819
C9-N10: 1.459
N10-C11: 1.455
C11-C12: 1.543
C12-S13: 1.827
C12-C14: 1.530
C14-C15: 1.534
C15-C16: 1.535
C16-C17: 1.523
C17-O18: 1.423
C15-C19: 1.542
C19-N20: 1.444
N20-C21: 1.361
C21-C22: 1.507
C21=O23: 1.220
C15-C3: 1.547
C11-C5: 1.541

angle: value (degrees)
C1-C2-C3: 179.4
C2-C3-N4: 110.0
C2-C3-C15: 112.3
N4-C3-C15: 112.7
C3-N4-C5: 117.2
N4-C5-N6: 105.7
N4-C5-S8: 115.5
N4-C5-C11: 115.0
N6-C5-S8: 103.2
N6-C5-C11: 113.6
S8-C5-C11: 103.5
C5-N6-O7: 112.3
C5-S8-C9: 92.3
S8-C9-N10: 104.7

## C#C[C@@H]1N[C@@H]2[C@@H](OC(F)(F)F)CN(C(C)=O)[C@]12C

bond: length (Å)
C1#C2: 1.205
C2-C3: 1.454
C3-N4: 1.488
N4-C5: 1.473
C5-C6: 1.517
C6-O7: 1.446
O7-C8: 1.335
C8-F9: 1.320
C8-F10: 1.341
C8-F11: 1.339
C6-C12: 1.516
C12-N13: 1.462
N13-C14: 1.371
C14-C15: 1.509
C14=O16: 1.218
N13-C17: 1.455
C17-C18: 1.509
C17-C3: 1.571
C17-C5: 1.547

angle: value (degrees)
C1-C2-C3: 178.4
C2-C3-N4: 114.2
C2-C3-C17: 118.4
N4-C3-C17: 89.1
C3-N4-C5: 92.0
N4-C5-C6: 111.6
N4-C5-C17: 90.6
C6-C5-C17: 106.5
C5-C6-O7: 109.1
C5-C6-C12: 103.4
O7-C6-C12: 107.3
C6-O7-C8: 115.4
O7-C8-F9: 108.5
O7-C8-F10: 112.8

## C#C[C@@H]1N[C@@H]2[C@@H](CO)[C@@H](B(O)OC)CCC[C@@H]21

bond: length (Å)
C1#C2: 1.207
C2-C3: 1.453
C3-N4: 1.499
N4-C5: 1.502
C5-C6: 1.517
C6-C7: 1.521
C7-O8: 1.426
C6-C9: 1.541
C9-B10: 1.589
B10-O11: 1.369
B10-O12: 1.359
O12-C13: 1.423
C9-C14: 1.543
C14-C15: 1.528
C15-C16: 1.529
C16-C17: 1.515
C17-C3: 1.555
C17-C5: 1.544

angle: value (degrees)
C1-C2-C3: 178.4
C2-C3-N4: 115.4
C2-C3-C17: 118.8
N4-C3-C17: 91.3
C3-N4-C5: 89.1
N4-C5-C6: 114.3
N4-C5-C17: 91.6
C6-C5-C17: 120.8
C5-C6-C7: 109.0
C5-C6-C9: 115.1
C7-C6-C9: 110.4
C6-C7-O8: 107.7
C6-C9-B10: 115.6
C6-C9-C14: 111.9

## C#C[C@@H]1N[C@@H]2[C@H]1CCC[C@H](B(O)OC)[C@H]2CO

bond: length (Å)
C1#C2: 1.207
C2-C3: 1.459
C3-N4: 1.486
N4-C5: 1.486
C5-C6: 1.547
C6-C7: 1.514
C7-C8: 1.527
C8-C9: 1.526
C9-C10: 1.538
C10-B11: 1.595
B11-O12: 1.373
B11-O13: 1.364
O13-C14: 1.415
C10-C15: 1.545
C15-C16: 1.515
C16-O17: 1.424
C6-C3: 1.553
C15-C5: 1.518

angle: value (degrees)
C1-C2-C3: 178.2
C2-C3-N4: 114.7
C2-C3-C6: 114.2
N4-C3-C6: 89.3
C3-N4-C5: 91.0
N4-C5-C6: 89.5
N4-C5-C15: 114.5
C6-C5-C15: 120.6
C5-C6-C7: 117.3
C5-C6-C3: 86.3
C7-C6-C3: 114.7
C6-C7-C8: 112.7
C7-C8-C9: 114.9
C8-C9-C10: 116.4